## Computed bond dissociation enthalpy by substituent (gas phase, 298.15 K, machine-learned potential, ±0.4 kcal/mol)

substituent: molecule; product; bond dissociation enthalpy (kcal/mol)
- benzyl: O=C(CCc1ccccc1)NCS; O=C(CCc1ccccc1)N[CH]S + [H]; 91.5
- aminomethyl: NCCC(=O)NCS; NCCC(=O)N[CH]S + [H]; 91.7
- methylsulfonyl: CS(=O)(=O)CC(=O)NCS; CS(=O)(=O)CC(=O)N[CH]S + [H]; 91.7
- amino: NCC(=O)NCS; NCC(=O)N[CH]S + [H]; 91.8
- methoxy: COCC(=O)NCS; COCC(=O)N[CH]S + [H]; 91.8
- carbamoyl: NC(=O)CC(=O)NCS; NC(=O)CC(=O)N[CH]S + [H]; 92.0
- ethynyl: C#CCC(=O)NCS; C#CCC(=O)N[CH]S + [H]; 92.0
- phenyl: O=C(Cc1ccccc1)NCS; O=C(Cc1ccccc1)N[CH]S + [H]; 92.0
- acetoxy: CC(=O)OCC(=O)NCS; CC(=O)OCC(=O)N[CH]S + [H]; 92.0
- azido: [N-]=[N+]=NCC(=O)NCS; [N-]=[N+]=NCC(=O)N[CH]S + [H]; 92.0
- isopropyl: CC(C)CC(=O)NCS; CC(C)CC(=O)N[CH]S + [H]; 92.0
- formyl: O=CCC(=O)NCS; O=CCC(=O)N[CH]S + [H]; 92.0
- dimethylamino: CN(C)CC(=O)NCS; CN(C)CC(=O)N[CH]S + [H]; 92.0
- methyl: CCC(=O)NCS; CCC(=O)N[CH]S + [H]; 92.1
- acetyl: CC(=O)CC(=O)NCS; CC(=O)CC(=O)N[CH]S + [H]; 92.1
- carboxy: O=C(O)CC(=O)NCS; O=C(O)CC(=O)N[CH]S + [H]; 92.1
- bromo: O=C(CBr)NCS; O=C(CBr)N[CH]S + [H]; 92.1
- chloro: O=C(CCl)NCS; O=C(CCl)N[CH]S + [H]; 92.1
- H: CC(=O)NCS; CC(=O)N[CH]S + [H]; 92.1
- methoxycarbonyl: COC(=O)CC(=O)NCS; COC(=O)CC(=O)N[CH]S + [H]; 92.1
- fluoro: O=C(CF)NCS; O=C(CF)N[CH]S + [H]; 92.1
- ethyl: CCCC(=O)NCS; CCCC(=O)N[CH]S + [H]; 92.2
- acetamido: CC(=O)NCC(=O)NCS; CC(=O)NCC(=O)N[CH]S + [H]; 92.2
- dimethoxyphosphoryl: COP(=O)(CC(=O)NCS)OC; COP(=O)(CC(=O)N[CH]S)OC + [H]; 92.2
- hydroxymethyl: O=C(CCO)NCS; O=C(CCO)N[CH]S + [H]; 92.2
- tert-butyl: CC(C)(C)CC(=O)NCS; CC(C)(C)CC(=O)N[CH]S + [H]; 92.3
- trifluoromethyl: O=C(CC(F)(F)F)NCS; O=C(CC(F)(F)F)N[CH]S + [H]; 92.4
- dihydroxyboryl: O=C(CB(O)O)NCS; O=C(CB(O)O)N[CH]S + [H]; 92.4
- cyano: N#CCC(=O)NCS; N#CCC(=O)N[CH]S + [H]; 92.4
- hydroxy: O=C(CO)NCS; O=C(CO)N[CH]S + [H]; 92.5
- nitro: O=C(C[N+](=O)[O-])NCS; O=C(C[N+](=O)[O-])N[CH]S + [H]; 92.5
- methylthio: CSCC(=O)NCS; CSCC(=O)N[CH]S + [H]; 92.7
- dimethylphosphoryl: CP(C)(=O)CC(=O)NCS; CP(C)(=O)CC(=O)N[CH]S + [H]; 92.7
- mercapto: O=C(CS)NCS; O=C(CS)N[CH]S + [H]; 92.8
- vinyl: C=CCC(=O)NCS; C=CCC(=O)N[CH]S + [H]; 93.1
- phosphonooxy: O=C(COP(=O)(O)O)NCS; O=C(COP(=O)(O)O)N[CH]S + [H]; 93.2
- cyclopropyl: O=C(CC1CC1)NCS; O=C(CC1CC1)N[CH]S + [H]; 93.5